Computed geometry (isolated molecules, Å, at the energy minimum):

**COC(=O)CNC(=O)NCC#N, C6H9N3O3**

21
COC(=O)CNC(=O)NCC#N
C 2.5308 -3.6720 -0.5854
O 1.7819 -2.5688 -1.1155
C 1.2232 -1.7839 -0.1971
O 1.3208 -1.9492 0.9936
C 0.4451 -0.6658 -0.8391
N -0.0138 0.2249 0.1944
C -1.0438 1.0732 -0.0809
O -1.4989 1.2298 -1.1977
N -1.5454 1.7374 1.0297
C -2.4142 2.8637 0.7827
C -1.6771 4.1140 0.5258
N -1.0746 5.0870 0.3636
H 1.8787 -4.3273 -0.0150
H 3.3274 -3.3087 0.0573
H 2.9352 -4.1869 -1.4481
H 1.0841 -0.1550 -1.5585
H -0.3873 -1.0914 -1.4026
H 0.1342 -0.1036 1.1356
H -0.9161 1.8334 1.8091
H -3.0204 2.6310 -0.0884
H -3.0698 3.0182 1.6365

Rotational constants (GHz): 3.146, 0.316, 0.310

**COC(=O)CNC(=O)NCCl, C5H9ClN2O3**

20
COC(=O)CNC(=O)NCCl
C -3.3083 2.6475 0.4836
O -2.4866 1.8095 -0.3417
C -1.4631 1.2383 0.2900
O -1.2115 1.3919 1.4596
C -0.6663 0.3680 -0.6453
N 0.4892 -0.1247 0.0556
C 1.1579 -1.1968 -0.4525
O 0.9224 -1.6691 -1.5466
N 2.1245 -1.7197 0.3997
C 3.0842 -2.6044 -0.1448
Cl 4.4648 -1.7487 -0.9505
H -3.7380 2.0678 1.2957
H -2.7177 3.4609 0.8954
H -4.0828 3.0267 -0.1715
H -1.3013 -0.4475 -0.9966
H -0.3884 0.9497 -1.5237
H 0.5161 0.0802 1.0417
H 2.4544 -1.1104 1.1296
H 3.5341 -3.2094 0.6321
H 2.6165 -3.2099 -0.9099

Rotational constants (GHz): 3.354, 0.297, 0.290

**COC(=O)CNC(=O)NCN, C5H11N3O3**

22
COC(=O)CNC(=O)NCN
C -2.7565 -3.6240 0.9752
O -2.5495 -2.2900 0.4913
C -1.2882 -1.8636 0.5593
O -0.3744 -2.5134 1.0037
C -1.1551 -0.4736 -0.0032
N 0.1786 0.0060 0.2507
C 0.6659 1.0140 -0.5425
O -0.0401 1.6323 -1.3233
N 2.0039 1.2768 -0.3840
C 2.5435 2.4772 -1.0141
N 2.0519 3.7465 -0.5358
H -2.4580 -3.6960 2.0171
H -2.1771 -4.3300 0.3866
H -3.8177 -3.8102 0.8640
H -1.3754 -0.5066 -1.0723
H -1.9105 0.1662 0.4519
H 0.8166 -0.6988 0.5863
H 2.4207 0.9860 0.4836
H 2.3190 2.4100 -2.0741
H 3.6230 2.4389 -0.8884
H 1.0525 3.7941 -0.6850
H 2.2268 3.8586 0.4533

Rotational constants (GHz): 4.303, 0.383, 0.362

**COC(=O)CNC(=O)NCN(C)C, C7H15N3O3**

28
COC(=O)CNC(=O)NCN(C)C
C -3.8572 -0.0469 2.5880
O -2.4679 -0.2422 2.8751
C -1.6644 -0.1602 1.8077
O -2.0487 0.0387 0.6850
C -0.2185 -0.3872 2.2042
N 0.6933 -0.0802 1.1374
C 0.8537 1.2591 0.8573
O 0.5004 2.1517 1.6078
N 1.4620 1.5149 -0.3469
C 2.1244 0.5338 -1.1622
N 1.2004 -0.4638 -1.6828
C 1.9444 -1.4947 -2.3846
C 0.1966 0.1343 -2.5491
H -4.3678 -0.1439 3.5388
H -4.0154 0.9415 2.1651
H -4.2070 -0.7972 1.8838
H -0.1065 -1.4306 2.4967
H 0.0034 0.2317 3.0688
H 0.6240 -0.6544 0.3027
H 1.6345 2.4884 -0.5141
H 2.8858 -0.0056 -0.5925
H 2.6263 1.0787 -1.9744
H 2.4812 -1.0981 -3.2594
H 1.2587 -2.2666 -2.7270
H 2.6704 -1.9495 -1.7119
H -0.3747 0.8728 -1.9936
H -0.4843 -0.6410 -2.8932
H 0.6529 0.6165 -3.4268

Rotational constants (GHz): 1.348, 0.427, 0.377

**COC(=O)CNC(=O)NCSC, C6H12N2O3S**

24
COC(=O)CNC(=O)NCSC
C -0.9814 -3.5121 1.1041
O -1.6161 -2.2490 1.3414
C -1.3460 -1.3111 0.4310
O -0.6390 -1.4790 -0.5296
C -2.0763 -0.0210 0.7480
N -1.6054 1.0844 -0.0431
C -0.3253 1.5269 0.2544
O 0.2360 1.2247 1.2918
N 0.2110 2.3775 -0.6745
C 1.6110 2.7131 -0.6249
S 2.6387 1.7894 -1.7908
C 2.4700 0.1387 -1.0865
H 0.0981 -3.3905 1.0916
H -1.3073 -3.9239 0.1528
H -1.2874 -4.1495 1.9248
H -3.1389 -0.1756 0.5650
H -1.9453 0.2044 1.8019
H -1.8151 1.0151 -1.0255
H -0.2367 2.4419 -1.5726
H 1.7573 3.7620 -0.8740
H 1.9477 2.5351 0.3926
H 3.0682 -0.5247 -1.7066
H 2.8461 0.1206 -0.0665
H 1.4362 -0.1973 -1.1047

Rotational constants (GHz): 1.405, 0.437, 0.367